**Bonds broken and formed (calculated, isolated molecules, 298.15 K, bond dissociation enthalpies in kJ/mol, from a machine-learned potential, ±2 kJ/mol)**

C[Si](C)(C)NC(=S)NC1CCC1 + hydrogen chloride (Cl) -> chlorocyclobutane (ClC1CCC1) + C[Si](C)(C)NC(N)=S: ΔH 10.3 kJ/mol
  broken: C-N in C[Si](C)(C)NC(=S)NC1CCC1 345.9, Cl-H in hydrogen chloride (Cl) 431.1
  formed: C-Cl in chlorocyclobutane (ClC1CCC1) 365.0, N-H in C[Si](C)(C)NC(N)=S 401.7